Computed enthalpies of isomers (gas phase, 298.15 K, from a machine-learned potential, ±0.2 kcal/mol)

C15H17N5OS:

isomer	enthalpy above the lowest of these (kcal/mol)
C[C@@H]1C[C@@H](C#N)[C@H](CC(=O)c2cc[nH]c2Nc2nccs2)N1	0.0
C[C@@H]1C[C@H](C#N)[C@H](CC(=O)c2cc[nH]c2Nc2nccs2)N1	0.6
C[C@@H]1C[C@H](C#N)[C@@H](CC(=O)c2cc[nH]c2Nc2nccs2)N1	1.0
C[C@@H]1C[C@@H](C#N)[C@@H](CC(=O)c2cc[nH]c2Nc2nccs2)N1	1.4

C5H5F3O2:

isomer	enthalpy above the lowest of these (kcal/mol)
C/C(C=O)=C\OC(F)(F)F	0.0
C/C(C=O)=C/OC(F)(F)F	2.4

C7H8N2O3:

isomer	enthalpy above the lowest of these (kcal/mol)
NC(=O)[C@H]1C=C[C@@H]([N+](=O)[O-])C=C1	0.0
NC(=O)[C@H]1C=C[C@H]([N+](=O)[O-])C=C1	3.6